**Conformers, calculated (gas phase, atoms numbered as in the SMILES, hydrogens last, ±0.4 kJ/mol)**

C[S@](=O)[C@@H](CC(=O)O)N=O:

| conformer | shape | ΔE (kJ/mol) |
| --- | --- | --- |
| 1 | C1-S2-C4-C5 168°; S2-C4-C5-C6 -170°; C4-C5-C6-O7 14°; C5-C6-O8-H17 -179°; S2-C4-N9-O10 -118° | 0.00 |
| 2 | C1-S2-C4-C5 160°; S2-C4-C5-C6 -171°; C4-C5-C6-O7 4°; C5-C6-O8-H17 -180°; S2-C4-N9-O10 96° | 4.07 |
| 3 | C1-S2-C4-C5 118°; S2-C4-C5-C6 -76°; C4-C5-C6-O7 -17°; C5-C6-O8-H17 179°; S2-C4-N9-O10 77° | 4.44 |
| 4 | C1-S2-C4-C5 79°; S2-C4-C5-C6 -169°; C4-C5-C6-O7 20°; C5-C6-O8-H17 -179°; S2-C4-N9-O10 -126° | 5.44 |
| 5 | C1-S2-C4-C5 162°; S2-C4-C5-C6 -176°; C4-C5-C6-O7 -163°; C5-C6-O8-H17 179°; S2-C4-N9-O10 100° | 10.51 |

C[S@](=O)[C@@H](CC(F)F)N=O:

| conformer | shape | ΔE (kJ/mol) |
| --- | --- | --- |
| 1 | C1-S2-C4-C5 169°; S2-C4-C5-C6 -83°; C4-C5-C6-F7 -175°; S2-C4-N9-O10 -109° | 0.00 |
| 2 | C1-S2-C4-C5 157°; S2-C4-C5-C6 -163°; C4-C5-C6-F7 61°; S2-C4-N9-O10 100° | 2.68 |
| 3 | C1-S2-C4-C5 157°; S2-C4-C5-C6 -86°; C4-C5-C6-F7 -176°; S2-C4-N9-O10 96° | 3.63 |
| 4 | C1-S2-C4-C5 79°; S2-C4-C5-C6 -167°; C4-C5-C6-F7 59°; S2-C4-N9-O10 -121° | 4.67 |
| 5 | C1-S2-C4-C5 82°; S2-C4-C5-C6 -179°; C4-C5-C6-F7 60°; S2-C4-N9-O10 78° | 7.39 |

C[S@](=O)[C@H](CCc1ccccc1)N=O:

| conformer | shape | ΔE (kJ/mol) |
| --- | --- | --- |
| 1 | C1-S2-C4-C5 174°; S2-C4-C5-C6 67°; C4-C5-C6-C7 55°; C5-C6-C7-C8 -110°; S2-C4-N13-O14 104° | 0.00 |
| 2 | C1-S2-C4-C5 67°; S2-C4-C5-C6 164°; C4-C5-C6-C7 -61°; C5-C6-C7-C8 110°; S2-C4-N13-O14 -90° | 2.26 |
| 3 | C1-S2-C4-C5 159°; S2-C4-C5-C6 62°; C4-C5-C6-C7 57°; C5-C6-C7-C8 -112°; S2-C4-N13-O14 -114° | 2.94 |
| 4 | C1-S2-C4-C5 63°; S2-C4-C5-C6 160°; C4-C5-C6-C7 178°; C5-C6-C7-C8 84°; S2-C4-N13-O14 -91° | 3.83 |

C[S@](=O)[C@@H](CCc1ccccc1)N=O:

| conformer | shape | ΔE (kJ/mol) |
| --- | --- | --- |
| 1 | C1-S2-C4-C5 177°; S2-C4-C5-C6 -77°; C4-C5-C6-C7 -57°; C5-C6-C7-C8 -75°; S2-C4-N13-O14 -106° | 0.00 |
| 2 | C1-S2-C4-C5 -175°; S2-C4-C5-C6 -72°; C4-C5-C6-C7 -62°; C5-C6-C7-C8 101°; S2-C4-N13-O14 132° | 1.63 |
| 3 | C1-S2-C4-C5 -68°; S2-C4-C5-C6 -165°; C4-C5-C6-C7 63°; C5-C6-C7-C8 -103°; S2-C4-N13-O14 95° | 1.75 |
| 4 | C1-S2-C4-C5 78°; S2-C4-C5-C6 -151°; C4-C5-C6-C7 64°; C5-C6-C7-C8 72°; S2-C4-N13-O14 -128° | 3.18 |
| 5 | C1-S2-C4-C5 157°; S2-C4-C5-C6 59°; C4-C5-C6-C7 -179°; C5-C6-C7-C8 -97°; S2-C4-N13-O14 102° | 4.37 |

C[S@](=O)[C@H](CO)N=O:

| conformer | shape | ΔE (kJ/mol) |
| --- | --- | --- |
| 1 | C1-S2-C4-C5 78°; S2-C4-C5-O6 75°; C4-C5-O6-H15 -65°; S2-C4-N7-O8 -92°; hydrogen bond O6-H···O3 2.00 Å | 0.00 |
| 2 | C1-S2-C4-C5 156°; S2-C4-C5-O6 -71°; C4-C5-O6-H15 56°; S2-C4-N7-O8 -124°; hydrogen bond O6-H···O3 1.94 Å | 4.33 |
| 3 | C1-S2-C4-C5 155°; S2-C4-C5-O6 -72°; C4-C5-O6-H15 58°; S2-C4-N7-O8 37°; hydrogen bond O6-H···O3 1.92 Å | 6.88 |
| 4 | C1-S2-C4-C5 173°; S2-C4-C5-O6 72°; C4-C5-O6-H15 -160°; S2-C4-N7-O8 97° | 7.54 |
| 5 | C1-S2-C4-C5 164°; S2-C4-C5-O6 175°; C4-C5-O6-H15 82°; S2-C4-N7-O8 -106° | 9.42 |

C[S@](=O)[C@H](Cc1ccc(C#N)cc1)N=O:

| conformer | shape | ΔE (kJ/mol) |
| --- | --- | --- |
| 1 | C1-S2-C4-C5 167°; S2-C4-C5-C6 65°; C4-C5-C6-C7 -97°; S2-C4-N14-O15 100° | 0.00 |
| 2 | C1-S2-C4-C5 158°; S2-C4-C5-C6 65°; C4-C5-C6-C7 -98°; S2-C4-N14-O15 -112° | 3.10 |
| 3 | C1-S2-C4-C5 174°; S2-C4-C5-C6 174°; C4-C5-C6-C7 -77°; S2-C4-N14-O15 97° | 3.71 |
| 4 | C1-S2-C4-C5 66°; S2-C4-C5-C6 159°; C4-C5-C6-C7 -89°; S2-C4-N14-O15 -88° | 3.80 |
| 5 | C1-S2-C4-C5 85°; S2-C4-C5-C6 -67°; C4-C5-C6-C7 -77°; S2-C4-N14-O15 -85° | 8.18 |